Calculated conformers (gas phase, atoms numbered as in the SMILES, hydrogens last, ±0.4 kJ/mol)

**C=C(CC)[C@@]12CC[C@@H](Cl)NCC[C@]1(N)CCC[C@@H](C)C2**

| conformer | shape | relative energy (kJ/mol) |
| --- | --- | --- |
| 1 | C1-C2-C3-C4 -13°; C1-C2-C5-C6 -135°; C12-C13-N14-H38 -47° | 0.0 |
| 2 | C1-C2-C3-C4 1°; C1-C2-C5-C6 149°; C12-C13-N14-H38 -64° | 7.9 |
| 3 | C1-C2-C3-C4 -63°; C1-C2-C5-C6 29°; C12-C13-N14-H38 -158° | 13.0 |
| 4 | C1-C2-C3-C4 89°; C1-C2-C5-C6 -81°; C12-C13-N14-H38 -161° | 16.6 |
| 5 | C1-C2-C3-C4 -17°; C1-C2-C5-C6 -134°; C12-C13-N14-H38 112° | 22.4 |

**C=C(CC)[C@@]12CC[C@@H](Cl)NCC[C@]1(N)CCC[C@H](C)C2**

| conformer | shape | relative energy (kJ/mol) |
| --- | --- | --- |
| 1 | C1-C2-C3-C4 6°; C1-C2-C5-C6 -94°; C12-C13-N14-H38 57° | 0.0 |
| 2 | C1-C2-C3-C4 80°; C1-C2-C5-C6 107°; C12-C13-N14-H38 56° | 0.4 |
| 3 | C1-C2-C3-C4 -99°; C1-C2-C5-C6 94°; C12-C13-N14-H38 55° | 0.7 |
| 4 | C1-C2-C3-C4 12°; C1-C2-C5-C6 -102°; C12-C13-N14-H38 176° | 4.8 |
| 5 | C1-C2-C3-C4 -3°; C1-C2-C5-C6 -155°; C12-C13-N14-H38 176°; hydrogen bond N14-H···N10 2.01 Å | 8.7 |

**C=C(CC)[C@@]12CC[C@H](Cl)NCC[C@@]1(N)CCC[C@@H](C)C2**

| conformer | shape | relative energy (kJ/mol) |
| --- | --- | --- |
| 1 | C1-C2-C3-C4 75°; C1-C2-C5-C6 109°; C12-C13-N14-H38 52° | 0.0 |
| 2 | C1-C2-C3-C4 -4°; C1-C2-C5-C6 105°; C12-C13-N14-H38 -42° | 0.8 |
| 3 | C1-C2-C3-C4 -21°; C1-C2-C5-C6 106°; C12-C13-N14-H38 81°; hydrogen bond N14-H···N10 2.18 Å | 12.5 |
| 4 | C1-C2-C3-C4 106°; C1-C2-C5-C6 -96°; C12-C13-N14-H38 -52° | 18.6 |
| 5 | C1-C2-C3-C4 57°; C1-C2-C5-C6 69°; C12-C13-N14-H38 171°; hydrogen bond N14-H···N10 2.30 Å | 25.4 |

**N#Cc1cccc(CN)c1O**

| conformer | shape | relative energy (kJ/mol) |
| --- | --- | --- |
| 1 | C6-C7-C8-N9 137°; C7-C8-N9-H17 -69°; C7-C10-O11-H19 19°; hydrogen bond O11-H···N9 1.82 Å | 0.0 |
| 2 | C6-C7-C8-N9 -110°; C7-C8-N9-H17 55°; C7-C10-O11-H19 178° | 13.5 |
| 3 | C6-C7-C8-N9 9°; C7-C8-N9-H17 -169°; C7-C10-O11-H19 180° | 15.3 |
| 4 | C6-C7-C8-N9 0°; C7-C8-N9-H17 60°; C7-C10-O11-H19 -180° | 17.6 |
| 5 | C6-C7-C8-N9 98°; C7-C8-N9-H17 -66°; C7-C10-O11-H19 179° | 21.8 |